Reaction enthalpies from bond strengths (computed, isolated molecules, 298.15 K, bond dissociation enthalpies in kJ/mol, ±1.9 kJ/mol):

CCC(N)C#N + chlorine, ClCl → hydrogen chloride, Cl + CCC(N)(Cl)C#N; broken H-C in CCC(N)C#N 348.4, Cl-Cl in chlorine, ClCl 242.0; formed H-Cl in hydrogen chloride, Cl 431.1, C-Cl in CCC(N)(Cl)C#N 283.5; ΔH 590.4 - 714.6 = -124.2 kJ/mol